Computed tautomers (gas phase, 298.15 K, machine-learned potential, ±0.4 kcal/mol)

| tautomer A | tautomer B | ΔH (A to B) (kcal/mol) | ΔG (A to B) (kcal/mol) | B at equilibrium (%) |
| --- | --- | --- | --- | --- |
| Cc1ncnn1C(=O)O | C=C1NC=NN1C(=O)O | 24.6 | 24.3 | <1 |
| Cc1ncnn1C(=O)O | C=C1N=CNN1C(=O)O | 34.2 | 34.1 | <1 |
| ON=Cc1nccc2ccccc12 | ON=C=C1NC=Cc2ccccc21 | 33.3 | 32.2 | <1 |
| ON=Cc1nccc2ccccc12 | O=NC=C1NC=Cc2ccccc21 | 14.7 | 15.1 | <1 |
| ON=Cc1nccc2ccccc12 | O=NCc1nccc2ccccc12 | 16.5 | 16.2 | <1 |
| O=C(CO)N=CC1CO1 | O=CC(O)N=CC1CO1 | 7.0 | 7.5 | <1 |
| O=C(CO)N=CC1CO1 | OC=C(O)N=CC1CO1 | 13.7 | 13.9 | <1 |